Geometry and vibrations, calculated (isolated molecules, Å, at the energy minimum)

FC(F)[C@@H]1CC[C@H]2CCCS[C@@H]21, C9H14F2S

26
FC(F)[C@@H]1CC[C@H]2CCCS[C@@H]21
C -0.704 -0.210 -1.771
H -2.800 0.381 -1.511
C 1.738 0.160 -0.993
H -1.864 -0.735 2.425
F -3.465 -1.207 1.345
H 0.372 -1.330 -0.283
F -1.507 -2.124 1.053
C 2.655 0.114 0.229
C -2.125 -0.959 1.392
H -2.467 -1.281 -1.071
H 2.155 -0.456 -1.791
C 0.333 -0.303 -0.655
H -0.588 0.746 -2.287
H 2.835 0.945 2.223
H 1.693 1.186 -1.375
H 2.091 2.033 1.053
H 2.741 -0.915 0.583
C -2.063 -0.271 -1.047
C -0.314 0.560 0.424
H -0.594 -0.999 -2.514
H -0.265 1.602 0.088
H 3.657 0.448 -0.051
C -1.793 0.150 0.422
H -2.419 0.990 0.727
C 2.158 0.991 1.372
S 0.541 0.484 2.013

Harmonic vibrations (cm^-1): 55, 81, 113, 149, 171, 241, 276, 305, 319, 340, 392, 409, 484, 513, 588, 661, 688, 712, 761, 838, 850, 874, 887, 898, 952, 968, 994, 1038, 1050, 1060, 1096, 1104, 1107, 1142, 1146, 1170, 1189, 1217, 1238, 1262, 1270, 1292, 1302, 1320, 1326, 1336, 1349, 1370, 1376, 1383, 1408, 1413, 1430, 1469, 1484, 1493, 1497, 1513, 3002, 3008, 3033, 3034, 3036, 3052, 3072, 3077, 3082, 3083, 3100, 3104, 3109, 3130
Zero-point energy: 139.1 kcal/mol
Entropy at 298.15 K (vibrations below 60 cm^-1 counted as 60): 433.9 J/(mol K)
Rotational constants (GHz): 1.357, 0.627, 0.504

C=C(C)C(C)=[N+]=[N-], C5H8N2

15
C=C(C)C(C)=[N+]=[N-]
C -0.952 1.756 0.301
H 1.903 -1.389 0.490
C 0.149 0.769 0.059
C -0.047 -0.664 -0.056
C 1.167 -1.511 -0.307
H -1.688 1.719 -0.503
H -1.466 1.536 1.238
N 1.360 1.232 -0.064
N 2.422 1.641 -0.170
H -1.412 -2.268 -0.032
H -0.556 2.767 0.357
H 0.891 -2.560 -0.363
H -2.150 -0.595 0.235
C -1.274 -1.201 0.057
H 1.654 -1.231 -1.242

Harmonic vibrations (cm^-1): 84, 165, 167, 189, 211, 273, 394, 450, 490, 512, 622, 701, 706, 854, 931, 1006, 1025, 1051, 1070, 1178, 1359, 1389, 1418, 1427, 1450, 1484, 1492, 1502, 1519, 1660, 2102, 3032, 3037, 3093, 3098, 3137, 3142, 3161, 3251
Zero-point energy: 77.0 kcal/mol
Entropy at 298.15 K (vibrations below 60 cm^-1 counted as 60): 362.7 J/(mol K)
Rotational constants (GHz): 3.756, 2.435, 1.505